# Reaction energies (calculated, gas phase, 298.15 K, ±0.5 to 1 kcal/mol)

reaction	type	reaction enthalpy (kcal/mol)
C=Cc1cccc(-c2ccccc2)c1C1CC1 + 1,3-butadiene, C=CC=C = C1=CCC(c2cccc(-c3ccccc3)c2C2CC2)CC1	Diels-Alder reaction with 1,3-butadiene	-37.2
C#Cc1nnn(CC(=O)c2cnsc2C(=O)OC)n1 + water, O = C#Cc1nnn(CC(O)(O)c2cnsc2C(=O)OC)n1	hydration of the carbonyl group	-9.8
N#CCNCC#N + water, O = N#CCNCC(N)=O	addition of water to the C≡N bond	-21.1